## Calculated dissociation curves of PCBr and acetaldehyde, CC=O, Br···C (gas phase, molecules kept rigid in the shapes that they have in contact, zero with the same shapes far apart, ±0.1 kcal/mol)

distance (Å),interaction energy (kcal/mol)
3.07,-2.4
3.27,-4.3
3.47,-4.8
3.67,-4.5
3.87,-4.0
4.17,-3.1
4.47,-2.4
4.97,-1.5
5.47,-0.9
6.47,-0.4
7.47,-0.2
9.47,-0.1